Conformers, calculated (gas phase, atoms numbered as in the SMILES, hydrogens last, machine-learned potential, ±0.1 kcal/mol)

**C#CCCC(=O)[C@@H](O)C(=O)OC**

conformer: shape, relative energy (kcal/mol)
1: C2-C3-C4-C5 -66°; C3-C4-C5-O6 -36°; C4-C5-C7-O8 171°; C5-C7-O8-H19 14°; C5-C7-C9-O10 88°; hydrogen bond O8-H···O6 2.01 Å, 0.00
2: C2-C3-C4-C5 70°; C3-C4-C5-O6 31°; C4-C5-C7-O8 -40°; C5-C7-O8-H19 118°; C5-C7-C9-O10 -116°; hydrogen bond O8-H···O10 2.03 Å, 0.09
3: C2-C3-C4-C5 69°; C3-C4-C5-O6 27°; C4-C5-C7-O8 -39°; C5-C7-O8-H19 118°; C5-C7-C9-O10 -116°; hydrogen bond O8-H···O10 2.03 Å, 0.09
4: C2-C3-C4-C5 -54°; C3-C4-C5-O6 134°; C4-C5-C7-O8 176°; C5-C7-O8-H19 8°; C5-C7-C9-O10 80°; hydrogen bond O8-H···O6 1.97 Å, 0.41
5: C2-C3-C4-C5 -177°; C3-C4-C5-O6 8°; C4-C5-C7-O8 64°; C5-C7-O8-H19 102°; C5-C7-C9-O10 -104°; hydrogen bond O8-H···O10 2.09 Å, 0.80

**C#CCCC(=O)[C@@H](O)CC(=O)O**

1: C2-C3-C4-C5 179°; C3-C4-C5-O6 -3°; C4-C5-C7-O8 -175°; C5-C7-O8-H19 -7°; C5-C7-C9-C10 -55°; hydrogen bond O8-H···O6 1.97 Å, 0.00
2: C2-C3-C4-C5 70°; C3-C4-C5-O6 26°; C4-C5-C7-O8 -174°; C5-C7-O8-H19 -8°; C5-C7-C9-C10 -59°; hydrogen bond O8-H···O6 1.98 Å, 0.34
3: C2-C3-C4-C5 55°; C3-C4-C5-O6 -128°; C4-C5-C7-O8 37°; C5-C7-O8-H19 -177°; C5-C7-C9-C10 178°; hydrogen bond O8-H···O11 2.05 Å, 0.88
4: C2-C3-C4-C5 177°; C3-C4-C5-O6 -123°; C4-C5-C7-O8 31°; C5-C7-O8-H19 69°; C5-C7-C9-C10 -64°; hydrogen bond O8-H···O11 2.04 Å, 1.35